Relaxed molecules: calculated positions (bohr); atoms in no particular order

23
C9H9NO2S2
C -2.933 0.714 4.118
H 3.540 -2.206 0.313
C -4.441 1.725 6.088
C 1.874 -1.284 1.054
S -0.263 -0.200 -1.223
O 0.232 -4.577 -5.473
C 0.349 0.593 -6.222
H -6.358 2.369 5.837
C 1.555 -1.087 3.565
H 0.491 3.313 -9.111
C -3.207 1.785 8.356
N 1.973 -3.429 -4.510
O 3.990 -4.335 -3.843
H 3.325 3.095 -7.080
S -0.215 0.609 8.106
C 1.628 -0.622 -4.027
C 1.449 2.428 -7.541
C -0.556 0.013 4.917
H -3.609 0.468 2.212
H 3.072 -1.834 4.719
H -3.902 2.453 10.148
H 3.527 0.097 -3.723
H -1.522 -0.091 -6.678

Bonds of each atom but hydrogen, with their lengths:
C1: C3 2.679, C18 2.604, H19 2.037
C3: C1 2.679, H8 2.038, C11 2.583
C4: H2 2.043, S5 3.306, C9 2.539
S5: C4 3.306, C16 3.408
O6: N12 2.297
C7: C16 2.816, C17 2.513, H23 2.044
C9: C4 2.539, C18 2.738, H20 2.047
C11: C3 2.583, S15 3.225, H21 2.035
N12: O6 2.297, O13 2.310, C16 2.869
O13: N12 2.310
S15: C11 3.225, C18 3.262
C16: S5 3.408, C7 2.816, N12 2.869, H22 2.053
C17: C7 2.513, H10 2.041, H14 2.044
C18: C1 2.604, C9 2.738, S15 3.262

Double bonds: C4=C9, O6=N12, C7=C17
Aromatic bonds: C1:C3, C1:C18, C3:C11, C11:S15, S15:C18

SMILES: C=C[C@@H](S/C=C\c1cccs1)[N+](=O)[O-]

Atoms in the order of the SMILES: C17, C7, C16, S5, C4, C9, C18, C1, C3, C11, S15, N12, O6, O13


21
C6H11NO3
C 0.755 -0.603 -1.846
H -1.890 0.473 -3.962
H -1.659 -2.150 7.377
O -1.213 -1.152 -3.389
C 1.631 -2.844 -0.376
O -0.172 -3.518 1.550
H -2.611 4.271 -1.859
C 1.025 3.943 -3.145
C 0.103 -2.321 3.777
H 1.698 5.662 -2.221
H -2.246 5.351 -4.716
N -1.734 3.946 -3.527
H 3.353 1.888 -0.293
C -1.960 -3.068 5.570
O 1.782 -0.856 4.240
H 1.722 -4.490 -1.599
H 1.889 3.894 -5.020
H -3.779 -2.512 4.787
H 3.455 -2.478 0.489
C 1.831 1.680 -1.637
H -1.983 -5.111 5.798

Bonds of each atom but hydrogen, with their lengths:
C1: O4 2.560, C5 2.820, C20 2.532
O4: C1 2.560, H2 1.851
C5: C1 2.820, O6 2.723, H16 2.053, H19 2.052
O6: C5 2.723, C9 2.543
C8: H10 2.064, N12 2.785, H17 2.065, C20 2.836
C9: O6 2.543, C14 2.834, O15 2.276
N12: H7 1.912, C8 2.785, H11 1.910
C14: H3 2.049, C9 2.834, H18 2.057, H21 2.056
O15: C9 2.276
C20: C1 2.532, C8 2.836, H13 2.041

Double bonds: C1=C20, C9=O15

SMILES: CC(=O)OC/C(O)=C/CN

Atoms in the order of the SMILES: C14, C9, O15, O6, C5, C1, O4, C20, C8, N12